## Computed reaction energies (isolated molecules, 298.15 K, ±4 kJ/mol)

reaction: type, heat of reaction (kJ/mol)
COC1CCC(c2ccccc2)CC1 + ClCl -> ClCOC1CCC(c2ccccc2)CC1 + Cl: chlorination of a saturated carbon, -132.6